## Computed bond dissociation enthalpies of COC(=O)C(O)=CC(=O)CS (gas phase, 298.15 K, some bonds left out, from a machine-learned potential, ±0.5 kcal/mol)

| bond | radicals formed | bond dissociation enthalpy (kcal/mol) |
| --- | --- | --- |
| C-O | methyl radical ([CH3]) + [O]C(=O)C(O)=CC(=O)CS | 89.2 |
| C-O | methoxy radical (C[O]) + O=[C]C(O)=CC(=O)CS | 101.3 |
| C-O | COC(=O)[C]=CC(=O)CS + hydroxyl radical ([OH]) | 118.6 |
| C-C | [CH]=C(O)C(=O)OC + O=[C]CS | 103.6 |
| C-C | COC(=O)C(O)=C[C]=O + [CH2]S | 81.8 |
| C-S | [CH2]C(=O)C=C(O)C(=O)OC + sulfanyl radical ([SH]) | 67.3 |
| C-H | [CH2]OC(=O)C(O)=CC(=O)CS + hydrogen atom ([H]) | 99.5 |
| O-H | COC(=O)C([O])=CC(=O)CS + hydrogen atom ([H]) | 95.5 |
| C-H | COC(=O)C(O)=[C]C(=O)CS + hydrogen atom ([H]) | 117.7 |
| C-H | COC(=O)C(O)=CC(=O)[CH]S + hydrogen atom ([H]) | 80.0 |
| S-H | COC(=O)C(O)=CC(=O)C[S] + hydrogen atom ([H]) | 87.7 |